Proton affinities (calculated, isolated molecules, 298.15 K, ±2 kJ/mol):

CC(=O)CNC(=S)NCN

{"ion_formed": "CC(=O)CNC(=S)NC[NH3+]", "atom": "N", "proton_affinity_kj_per_mol": 947.7}
{"ion_formed": "CC(=O)CNC(=[SH+])NCN", "atom": "S", "proton_affinity_kj_per_mol": 933.4}

CC(=O)NC(=S)NOC(F)(F)F

{"ion_formed": "CC(=O)NC(=[SH+])NOC(F)(F)F", "atom": "S", "proton_affinity_kj_per_mol": 865.1}
{"ion_formed": "CC(=[OH+])NC(=S)NOC(F)(F)F", "atom": "O", "proton_affinity_kj_per_mol": 816.2}